**Bond dissociation enthalpy by substituent (computed, gas phase, 298.15 K, ±0.5 kcal/mol)**

{"substituent": "4-aminophenyl", "molecule": "NCC(Cc1ccc(N)cc1)C1CC1", "product": "NC[CH]C1CC1 + [CH2]c1ccc(N)cc1", "bond_dissociation_enthalpy_kcal_per_mol": 74.4}
{"substituent": "propynyl", "molecule": "CC#CCC(CN)C1CC1", "product": "[CH2]C#CC + NC[CH]C1CC1", "bond_dissociation_enthalpy_kcal_per_mol": 76.0}
{"substituent": "amino", "molecule": "NCC(CN)C1CC1", "product": "[CH2]N + NC[CH]C1CC1", "bond_dissociation_enthalpy_kcal_per_mol": 79.7}
{"substituent": "cyclopropyl", "molecule": "NCC(CC1CC1)C1CC1", "product": "NC[CH]C1CC1 + [CH2]C1CC1", "bond_dissociation_enthalpy_kcal_per_mol": 83.6}
{"substituent": "methoxy", "molecule": "COCC(CN)C1CC1", "product": "[CH2]OC + NC[CH]C1CC1", "bond_dissociation_enthalpy_kcal_per_mol": 84.1}
{"substituent": "phenoxy", "molecule": "NCC(COc1ccccc1)C1CC1", "product": "NC[CH]C1CC1 + [CH2]Oc1ccccc1", "bond_dissociation_enthalpy_kcal_per_mol": 86.0}
{"substituent": "H", "molecule": "CC(CN)C1CC1", "product": "[CH3] + NC[CH]C1CC1", "bond_dissociation_enthalpy_kcal_per_mol": 87.2}
{"substituent": "cyanomethyl", "molecule": "N#CCCC(CN)C1CC1", "product": "[CH2]CC#N + NC[CH]C1CC1", "bond_dissociation_enthalpy_kcal_per_mol": 89.0}

{"substituent": "ethynyl", "molecule": "C#CCN(C)C(=O)CC(C)=O", "product": "C#C[CH]N(C)C(=O)CC(C)=O + [H]", "bond_dissociation_enthalpy_kcal_per_mol": 82.4}
{"substituent": "vinyl", "molecule": "C=CCN(C)C(=O)CC(C)=O", "product": "C=C[CH]N(C)C(=O)CC(C)=O + [H]", "bond_dissociation_enthalpy_kcal_per_mol": 83.4}
{"substituent": "cyano", "molecule": "CC(=O)CC(=O)N(C)CC#N", "product": "CC(=O)CC(=O)N(C)[CH]C#N + [H]", "bond_dissociation_enthalpy_kcal_per_mol": 84.6}
{"substituent": "formyl", "molecule": "CC(=O)CC(=O)N(C)CC=O", "product": "CC(=O)CC(=O)N(C)[CH]C=O + [H]", "bond_dissociation_enthalpy_kcal_per_mol": 86.9}
{"substituent": "4-methylphenyl", "molecule": "CC(=O)CC(=O)N(C)Cc1ccc(C)cc1", "product": "CC(=O)CC(=O)N(C)[CH]c1ccc(C)cc1 + [H]", "bond_dissociation_enthalpy_kcal_per_mol": 87.0}
{"substituent": "phenyl", "molecule": "CC(=O)CC(=O)N(C)Cc1ccccc1", "product": "CC(=O)CC(=O)N(C)[CH]c1ccccc1 + [H]", "bond_dissociation_enthalpy_kcal_per_mol": 87.1}
{"substituent": "silyl", "molecule": "CC(=O)CC(=O)N(C)C[SiH3]", "product": "CC(=O)CC(=O)N(C)[CH][SiH3] + [H]", "bond_dissociation_enthalpy_kcal_per_mol": 88.1}
{"substituent": "acetyl", "molecule": "CC(=O)CC(=O)N(C)CC(C)=O", "product": "CC(=O)[CH]N(C)C(=O)CC(C)=O + [H]", "bond_dissociation_enthalpy_kcal_per_mol": 88.3}
{"substituent": "carboxy", "molecule": "CC(=O)CC(=O)N(C)CC(=O)O", "product": "CC(=O)CC(=O)N(C)[CH]C(=O)O + [H]", "bond_dissociation_enthalpy_kcal_per_mol": 88.5}
{"substituent": "methoxycarbonyl", "molecule": "COC(=O)CN(C)C(=O)CC(C)=O", "product": "COC(=O)[CH]N(C)C(=O)CC(C)=O + [H]", "bond_dissociation_enthalpy_kcal_per_mol": 88.9}
{"substituent": "amino", "molecule": "CC(=O)CC(=O)N(C)CN", "product": "CC(=O)CC(=O)N(C)[CH]N + [H]", "bond_dissociation_enthalpy_kcal_per_mol": 90.3}
{"substituent": "dimethylamino", "molecule": "CC(=O)CC(=O)N(C)CN(C)C", "product": "CC(=O)CC(=O)N(C)[CH]N(C)C + [H]", "bond_dissociation_enthalpy_kcal_per_mol": 91.1}
{"substituent": "methylthio", "molecule": "CSCN(C)C(=O)CC(C)=O", "product": "CS[CH]N(C)C(=O)CC(C)=O + [H]", "bond_dissociation_enthalpy_kcal_per_mol": 91.9}
{"substituent": "acetamido", "molecule": "CC(=O)CC(=O)N(C)CNC(C)=O", "product": "CC(=O)CC(=O)N(C)[CH]NC(C)=O + [H]", "bond_dissociation_enthalpy_kcal_per_mol": 92.1}
{"substituent": "cyclopropyl", "molecule": "CC(=O)CC(=O)N(C)CC1CC1", "product": "CC(=O)CC(=O)N(C)[CH]C1CC1 + [H]", "bond_dissociation_enthalpy_kcal_per_mol": 92.4}
{"substituent": "hydroxy", "molecule": "CC(=O)CC(=O)N(C)CO", "product": "CC(=O)CC(=O)N(C)[CH]O + [H]", "bond_dissociation_enthalpy_kcal_per_mol": 93.3}
{"substituent": "H", "molecule": "CC(=O)CC(=O)N(C)C", "product": "[CH2]N(C)C(=O)CC(C)=O + [H]", "bond_dissociation_enthalpy_kcal_per_mol": 93.3}
{"substituent": "mercapto", "molecule": "CC(=O)CC(=O)N(C)CS", "product": "CC(=O)CC(=O)N(C)[CH]S + [H]", "bond_dissociation_enthalpy_kcal_per_mol": 93.3}
{"substituent": "methyl", "molecule": "CCN(C)C(=O)CC(C)=O", "product": "C[CH]N(C)C(=O)CC(C)=O + [H]", "bond_dissociation_enthalpy_kcal_per_mol": 93.4}
{"substituent": "ethyl", "molecule": "CCCN(C)C(=O)CC(C)=O", "product": "CC[CH]N(C)C(=O)CC(C)=O + [H]", "bond_dissociation_enthalpy_kcal_per_mol": 94.2}
{"substituent": "hydroxymethyl", "molecule": "CC(=O)CC(=O)N(C)CCO", "product": "CC(=O)CC(=O)N(C)[CH]CO + [H]", "bond_dissociation_enthalpy_kcal_per_mol": 94.7}
{"substituent": "aminomethyl", "molecule": "CC(=O)CC(=O)N(C)CCN", "product": "CC(=O)CC(=O)N(C)[CH]CN + [H]", "bond_dissociation_enthalpy_kcal_per_mol": 95.0}
{"substituent": "carbamoyl", "molecule": "CC(=O)CC(=O)N(C)CC(N)=O", "product": "CC(=O)CC(=O)N(C)[CH]C(N)=O + [H]", "bond_dissociation_enthalpy_kcal_per_mol": 95.1}
{"substituent": "methoxy", "molecule": "COCN(C)C(=O)CC(C)=O", "product": "CO[CH]N(C)C(=O)CC(C)=O + [H]", "bond_dissociation_enthalpy_kcal_per_mol": 95.3}
{"substituent": "isopropyl", "molecule": "CC(=O)CC(=O)N(C)CC(C)C", "product": "CC(=O)CC(=O)N(C)[CH]C(C)C + [H]", "bond_dissociation_enthalpy_kcal_per_mol": 95.3}
{"substituent": "methylsulfinyl", "molecule": "CC(=O)CC(=O)N(C)CS(C)=O", "product": "CC(=O)CC(=O)N(C)[CH]S(C)=O + [H]", "bond_dissociation_enthalpy_kcal_per_mol": 95.5}
{"substituent": "trifluoromethyl", "molecule": "CC(=O)CC(=O)N(C)CC(F)(F)F", "product": "CC(=O)CC(=O)N(C)[CH]C(F)(F)F + [H]", "bond_dissociation_enthalpy_kcal_per_mol": 95.5}
{"substituent": "benzyl", "molecule": "CC(=O)CC(=O)N(C)CCc1ccccc1", "product": "CC(=O)CC(=O)N(C)[CH]Cc1ccccc1 + [H]", "bond_dissociation_enthalpy_kcal_per_mol": 95.6}
{"substituent": "nitro", "molecule": "CC(=O)CC(=O)N(C)C[N+](=O)[O-]", "product": "CC(=O)CC(=O)N(C)[CH][N+](=O)[O-] + [H]", "bond_dissociation_enthalpy_kcal_per_mol": 96.0}
{"substituent": "chloro", "molecule": "CC(=O)CC(=O)N(C)CCl", "product": "CC(=O)CC(=O)N(C)[CH]Cl + [H]", "bond_dissociation_enthalpy_kcal_per_mol": 96.8}
{"substituent": "methylsulfonyl", "molecule": "CC(=O)CC(=O)N(C)CS(C)(=O)=O", "product": "CC(=O)CC(=O)N(C)[CH]S(C)(=O)=O + [H]", "bond_dissociation_enthalpy_kcal_per_mol": 98.3}
{"substituent": "tert-butyl", "molecule": "CC(=O)CC(=O)N(C)CC(C)(C)C", "product": "CC(=O)CC(=O)N(C)[CH]C(C)(C)C + [H]", "bond_dissociation_enthalpy_kcal_per_mol": 98.4}
{"substituent": "acetoxy", "molecule": "CC(=O)CC(=O)N(C)COC(C)=O", "product": "CC(=O)CC(=O)N(C)[CH]OC(C)=O + [H]", "bond_dissociation_enthalpy_kcal_per_mol": 98.4}
{"substituent": "fluoro", "molecule": "CC(=O)CC(=O)N(C)CF", "product": "CC(=O)CC(=O)N(C)[CH]F + [H]", "bond_dissociation_enthalpy_kcal_per_mol": 98.5}

{"substituent": "ethyl", "molecule": "C=C(C)CCCCC", "product": "C=C(C)[CH]CCCC + [H]", "bond_dissociation_enthalpy_kcal_per_mol": 86.8}
{"substituent": "propargyl", "molecule": "C#CCCCCC(=C)C", "product": "C#CCCC[CH]C(=C)C + [H]", "bond_dissociation_enthalpy_kcal_per_mol": 86.9}
{"substituent": "methoxymethyl", "molecule": "C=C(C)CCCCOC", "product": "C=C(C)[CH]CCCOC + [H]", "bond_dissociation_enthalpy_kcal_per_mol": 87.0}
{"substituent": "H", "molecule": "C=C(C)CCC", "product": "C=C(C)[CH]CC + [H]", "bond_dissociation_enthalpy_kcal_per_mol": 87.0}
{"substituent": "oxiranyl", "molecule": "C=C(C)CCCC1CO1", "product": "C=C(C)[CH]CCC1CO1 + [H]", "bond_dissociation_enthalpy_kcal_per_mol": 87.4}
{"substituent": "4-aminophenyl", "molecule": "C=C(C)CCCc1ccc(N)cc1", "product": "C=C(C)[CH]CCc1ccc(N)cc1 + [H]", "bond_dissociation_enthalpy_kcal_per_mol": 87.5}
{"substituent": "carbamoyl", "molecule": "C=C(C)CCCC(N)=O", "product": "C=C(C)[CH]CCC(N)=O + [H]", "bond_dissociation_enthalpy_kcal_per_mol": 87.7}
{"substituent": "bromo", "molecule": "C=C(C)CCCBr", "product": "C=C(C)[CH]CCBr + [H]", "bond_dissociation_enthalpy_kcal_per_mol": 87.7}